# Reaction enthalpies from bond strengths (calculated, isolated molecules, 298.15 K, bond dissociation enthalpies in kJ/mol, ±3 kJ/mol)

COc1cc2ccc(OC(C)=O)cc2o1 + Br → CBr + CC(=O)Oc1ccc2cc(O)oc2c1: ΔH -20 kJ/mol
  broken: C-O in COc1cc2ccc(OC(C)=O)cc2o1 192, Br-H in Br 365
  formed: C-Br in CBr 294, O-H in CC(=O)Oc1ccc2cc(O)oc2c1 283